## Calculated bond lengths and angles (isolated molecules, atoms numbered as in the SMILES, hydrogens last)

### CO[C@H]1C[C@](O)(F)N[C@]2(Cl)[C@@H](N)O[C@@H]12

| bond | length (Å) |
| --- | --- |
| C1-O2 | 1.417 |
| O2-C3 | 1.402 |
| C3-C4 | 1.550 |
| C4-C5 | 1.533 |
| C5-O6 | 1.376 |
| C5-F7 | 1.395 |
| C5-N8 | 1.456 |
| N8-C9 | 1.415 |
| C9-Cl10 | 1.818 |
| C9-C11 | 1.547 |
| C11-N12 | 1.396 |
| C11-O13 | 1.491 |
| O13-C14 | 1.436 |
| C14-C3 | 1.517 |
| C14-C9 | 1.507 |

| angle | value (degrees) |
| --- | --- |
| C1-O2-C3 | 112.2 |
| O2-C3-C4 | 107.2 |
| O2-C3-C14 | 116.6 |
| C4-C3-C14 | 103.6 |
| C3-C4-C5 | 116.3 |
| C4-C5-O6 | 108.1 |
| C4-C5-F7 | 107.4 |
| C4-C5-N8 | 116.7 |
| O6-C5-F7 | 107.5 |
| O6-C5-N8 | 110.1 |
| F7-C5-N8 | 106.7 |
| C5-N8-C9 | 111.5 |
| N8-C9-Cl10 | 111.3 |
| N8-C9-C11 | 128.2 |

### CO[C@H]1C[C@](O)(F)N[C@@]2(Cl)[C@@H](N)O[C@H]12

| bond | length (Å) |
| --- | --- |
| C1-O2 | 1.411 |
| O2-C3 | 1.407 |
| C3-C4 | 1.563 |
| C4-C5 | 1.538 |
| C5-O6 | 1.375 |
| C5-F7 | 1.384 |
| C5-N8 | 1.468 |
| N8-C9 | 1.410 |
| C9-Cl10 | 1.827 |
| C9-C11 | 1.547 |
| C11-N12 | 1.413 |
| C11-O13 | 1.481 |
| O13-C14 | 1.436 |
| C14-C3 | 1.496 |
| C14-C9 | 1.508 |

| angle | value (degrees) |
| --- | --- |
| C1-O2-C3 | 112.5 |
| O2-C3-C4 | 113.1 |
| O2-C3-C14 | 108.8 |
| C4-C3-C14 | 104.0 |
| C3-C4-C5 | 116.3 |
| C4-C5-O6 | 108.2 |
| C4-C5-F7 | 107.5 |
| C4-C5-N8 | 116.9 |
| O6-C5-F7 | 108.5 |
| O6-C5-N8 | 110.6 |
| F7-C5-N8 | 104.8 |
| C5-N8-C9 | 110.4 |
| N8-C9-Cl10 | 111.8 |
| N8-C9-C11 | 128.8 |

### CO[C@H]1C[C@@](O)(F)N[C@]2(Cl)[C@H](N)O[C@H]12

| bond | length (Å) |
| --- | --- |
| C1-O2 | 1.416 |
| O2-C3 | 1.407 |
| C3-C4 | 1.518 |
| C4-C5 | 1.522 |
| C5-O6 | 1.386 |
| C5-F7 | 1.398 |
| C5-N8 | 1.414 |
| N8-C9 | 1.408 |
| C9-Cl10 | 1.808 |
| C9-C11 | 1.539 |
| C11-N12 | 1.406 |
| C11-O13 | 1.464 |
| O13-C14 | 1.441 |
| C14-C3 | 1.520 |
| C14-C9 | 1.532 |

| angle | value (degrees) |
| --- | --- |
| C1-O2-C3 | 112.0 |
| O2-C3-C4 | 107.8 |
| O2-C3-C14 | 112.9 |
| C4-C3-C14 | 106.6 |
| C3-C4-C5 | 110.3 |
| C4-C5-O6 | 114.3 |
| C4-C5-F7 | 107.2 |
| C4-C5-N8 | 111.6 |
| O6-C5-F7 | 106.3 |
| O6-C5-N8 | 106.0 |
| F7-C5-N8 | 111.4 |
| C5-N8-C9 | 119.0 |
| N8-C9-Cl10 | 114.6 |
| N8-C9-C11 | 112.8 |

### CO[C@H]1C[C@@](O)(F)N[C@]2(Cl)[C@@H](N)O[C@@H]12

| bond | length (Å) |
| --- | --- |
| C1-O2 | 1.417 |
| O2-C3 | 1.402 |
| C3-C4 | 1.550 |
| C4-C5 | 1.534 |
| C5-O6 | 1.377 |
| C5-F7 | 1.382 |
| C5-N8 | 1.467 |
| N8-C9 | 1.418 |
| C9-Cl10 | 1.815 |
| C9-C11 | 1.547 |
| C11-N12 | 1.395 |
| C11-O13 | 1.491 |
| O13-C14 | 1.436 |
| C14-C3 | 1.517 |
| C14-C9 | 1.508 |

| angle | value (degrees) |
| --- | --- |
| C1-O2-C3 | 112.1 |
| O2-C3-C4 | 107.2 |
| O2-C3-C14 | 116.4 |
| C4-C3-C14 | 103.5 |
| C3-C4-C5 | 116.2 |
| C4-C5-O6 | 108.1 |
| C4-C5-F7 | 107.4 |
| C4-C5-N8 | 117.0 |
| O6-C5-F7 | 108.5 |
| O6-C5-N8 | 110.5 |
| F7-C5-N8 | 104.9 |
| C5-N8-C9 | 110.6 |
| N8-C9-Cl10 | 111.4 |
| N8-C9-C11 | 127.8 |